# Isomers of C6H9BO4 (computed, gas phase, 298.15 K, machine-learned potential, ±0.9 kJ/mol)

isomer: enthalpy above the lowest of these (kJ/mol)
O=C(O)/C(=C\B(O)O)C1CC1: 0.0
O=C(O)/C(=C/B(O)O)C1CC1: 5.7